Computed electron affinities of radicals (isolated molecules, 298.15 K, ±0.02 eV)

radical: anion, electron affinity (eV)
[CH2]S(=O)(=O)c1csc(CC)n1: [CH2-]S(=O)(=O)c1csc(CC)n1, 2.409